Conformers (calculated, gas phase, atoms numbered as in the SMILES, hydrogens last, ±0.1 kcal/mol)

COC(=O)[C@@H](O)[C@@]1(O)C[C@@H](C=O)C[C@H](C(N)=O)[C@H]1C(C)=O:

conformer  shape                                                                                                                                                                                                                      energy above the lowest (kcal/mol)
1          C1-O2-C3-O4 3°; O2-C3-C5-O6 -20°; C3-C5-O6-H26 48°; C3-C5-C7-O8 -51°; C5-C7-O8-H27 -153°; C5 on C7 equatorial; O8 on C7 axial; C11 on C10 equatorial; C15 on C14 axial; C19 on C18 axial; hydrogen bond O8-H···O17 1.75 Å  0.00
2          C1-O2-C3-O4 -2°; O2-C3-C5-O6 -174°; C3-C5-O6-H26 -14°; C3-C5-C7-O8 69°; C5-C7-O8-H27 -64°; C5 on C7 equatorial; O8 on C7 axial; C11 on C10 equatorial; C15 on C14 axial; C19 on C18 axial; hydrogen bond O6-H···O4 2.05 Å  0.98
3          C1-O2-C3-O4 0°; O2-C3-C5-O6 24°; C3-C5-O6-H26 -38°; C3-C5-C7-O8 63°; C5-C7-O8-H27 -64°; C5 on C7 equatorial; O8 on C7 axial; C11 on C10 equatorial; C15 on C14 axial; C19 on C18 axial; hydrogen bond O8-H···O4 2.05 Å     2.10
4          C1-O2-C3-O4 -9°; O2-C3-C5-O6 -159°; C3-C5-O6-H26 -18°; C3-C5-C7-O8 68°; C5-C7-O8-H27 -59°; hydrogen bond O6-H···O4 2.06 Å                                                                                                  2.66
5          C1-O2-C3-O4 -7°; O2-C3-C5-O6 175°; C3-C5-O6-H26 -5°; C3-C5-C7-O8 56°; C5-C7-O8-H27 -75°; hydrogen bond O6-H···O4 1.96 Å; hydrogen bond O8-H···O21 2.22 Å                                                                   2.87

COC(=O)[C@@H](O)[C@@]1(O)C[C@H](C=O)C[C@@H](C(N)=O)[C@@H]1C(C)=O:

conformer  shape                                                                                                                                                                                                                                                             energy above the lowest (kcal/mol)
1          C1-O2-C3-O4 -5°; O2-C3-C5-O6 167°; C3-C5-O6-H26 16°; C3-C5-C7-O8 -29°; C5-C7-O8-H27 -86°; C5 on C7 equatorial; O8 on C7 axial; C11 on C10 axial; C15 on C14 equatorial; C19 on C18 equatorial; hydrogen bond O6-H···O4 2.01 Å; hydrogen bond O8-H···O21 1.79 Å    0.00
2          C1-O2-C3-O4 -1°; O2-C3-C5-O6 -20°; C3-C5-O6-H26 165°; C3-C5-C7-O8 -176°; C5-C7-O8-H27 -80°; C5 on C7 equatorial; O8 on C7 axial; C11 on C10 axial; C15 on C14 equatorial; C19 on C18 equatorial; hydrogen bond O6-H···O8 2.14 Å; hydrogen bond O8-H···O21 1.90 Å  0.13
3          C1-O2-C3-O4 3°; O2-C3-C5-O6 -21°; C3-C5-O6-H26 31°; C3-C5-C7-O8 -48°; C5-C7-O8-H27 -93°; hydrogen bond O8-H···O21 1.79 Å                                                                                                                                          3.72
4          C1-O2-C3-O4 3°; O2-C3-C5-O6 -23°; C3-C5-O6-H26 39°; C3-C5-C7-O8 -53°; C5-C7-O8-H27 -86°; hydrogen bond O8-H···O21 1.93 Å                                                                                                                                          4.21
5          C1-O2-C3-O4 -1°; O2-C3-C5-O6 -61°; C3-C5-O6-H26 87°; C3-C5-C7-O8 -77°; C5-C7-O8-H27 63°; hydrogen bond O6-H···O8 2.13 Å                                                                                                                                           5.50

C#C[C@H]1CC[C@H](C(=C)C)CC1:

conformer  shape                                                       energy above the lowest (kcal/mol)
1          C5-C6-C7-C8 118°; C2 on C3 equatorial; C7 on C6 equatorial  0.00
2          C5-C6-C7-C8 -9°                                             6.20
3          C5-C6-C7-C8 124°                                            6.25
4          C5-C6-C7-C8 -10°                                            6.39
5          C5-C6-C7-C8 -2°                                             7.56

OCC[C@@H](Br)CBr:

conformer  shape                                                                    energy above the lowest (kcal/mol)
1          H8-O1-C2-C3 68°; O1-C2-C3-C4 58°; C2-C3-C4-Br5 70°; C3-C4-C6-Br7 68°     0.00
2          H8-O1-C2-C3 -172°; O1-C2-C3-C4 60°; C2-C3-C4-Br5 67°; C3-C4-C6-Br7 -57°  0.77
3          H8-O1-C2-C3 178°; O1-C2-C3-C4 -66°; C2-C3-C4-Br5 -57°; C3-C4-C6-Br7 67°  0.84
4          H8-O1-C2-C3 60°; O1-C2-C3-C4 -88°; C2-C3-C4-Br5 63°; C3-C4-C6-Br7 68°    0.90
5          H8-O1-C2-C3 180°; O1-C2-C3-C4 175°; C2-C3-C4-Br5 -68°; C3-C4-C6-Br7 62°  1.48

CC(=O)C/C=N/C(=O)CC(F)(F)F:

conformer  shape                                                                                        energy above the lowest (kcal/mol)
1          C1-C2-C4-C5 180°; C2-C4-C5-N6 -121°; C5-N6-C7-O8 50°; N6-C7-C9-C10 179°; C7-C9-C10-F11 62°   0.00
2          C1-C2-C4-C5 93°; C2-C4-C5-N6 -107°; C5-N6-C7-O8 59°; N6-C7-C9-C10 63°; C7-C9-C10-F11 168°    0.04
3          C1-C2-C4-C5 -163°; C2-C4-C5-N6 128°; C5-N6-C7-O8 -61°; N6-C7-C9-C10 -66°; C7-C9-C10-F11 69°  0.17
4          C1-C2-C4-C5 -177°; C2-C4-C5-N6 118°; C5-N6-C7-O8 -53°; N6-C7-C9-C10 89°; C7-C9-C10-F11 -62°  0.74

CC(=O)C/C=N\C(=O)CC(F)(F)F:

conformer  shape                                                                                          energy above the lowest (kcal/mol)
1          C1-C2-C4-C5 -154°; C2-C4-C5-N6 47°; C5-N6-C7-O8 57°; N6-C7-C9-C10 179°; C7-C9-C10-F11 63°      0.00
2          C1-C2-C4-C5 -107°; C2-C4-C5-N6 114°; C5-N6-C7-O8 -70°; N6-C7-C9-C10 -85°; C7-C9-C10-F11 -177°  0.17
3          C1-C2-C4-C5 -154°; C2-C4-C5-N6 126°; C5-N6-C7-O8 74°; N6-C7-C9-C10 85°; C7-C9-C10-F11 177°     0.29